Geometry (computed, gas phase, Å, at the energy minimum):

31
C10H19NO
O -1.3224 -2.7803 1.8486
H -2.3021 -1.8008 4.2032
C -0.8898 -0.5448 0.2329
H -1.6190 -1.2680 -0.1357
C 1.4515 0.7819 -2.4277
C 1.6091 0.0037 0.0366
H 2.0979 1.2260 -3.1871
N -1.0120 -0.5493 1.6848
H 0.5887 2.4930 -1.4127
H 2.9843 1.2748 -1.0051
H -2.3375 0.9799 -0.0198
C 0.2910 1.7462 -2.1556
C -1.0586 1.1311 -1.7463
H -0.6049 -2.2323 4.3526
C -1.2957 -1.5336 3.8881
H -0.8802 0.3105 2.1854
H 2.3389 -0.3863 0.7464
H 3.0092 -0.3866 -1.5492
H -1.0731 -0.5235 4.2262
H 1.1941 0.8969 0.5086
C -1.2069 -1.6927 2.3891
H 1.0486 -0.1246 -2.8852
H -1.8325 1.8360 -2.0533
C 0.4949 -1.0221 -0.2039
C 2.3425 0.4212 -1.2371
H 0.6918 -1.9560 0.3207
H -0.7465 1.6071 0.3235
H 0.4430 -1.2796 -1.2624
H 0.1120 2.3014 -3.0780
H -1.2359 0.2232 -2.3302
C -1.2804 0.8479 -0.2573

Structure: CC(=O)NC1CCCCCCC1